# Computed reaction thermochemistry (isolated molecules, 298.15 K, ±0.6 kcal/mol)

{"reaction": "CC1CNCS1 + ClCl = CC1CNC(Cl)S1 + Cl", "reaction_enthalpy_kcal_per_mol": -31.8, "delta_g_kcal_per_mol": -31.4, "log10_k": 23.0}
{"reaction": "CC1CNCS1 + OO = CC1CNCS1=O + O", "reaction_enthalpy_kcal_per_mol": -51.5, "delta_g_kcal_per_mol": -50.4, "log10_k": 36.9}
{"reaction": "CC1CNCSC1 + OO = CC1CNCS(=O)C1 + O", "reaction_enthalpy_kcal_per_mol": -50.7, "delta_g_kcal_per_mol": -49.4, "log10_k": 36.2}
{"reaction": "CC1CNCSC1 + ClCl = CC1CNCSC1Cl + Cl", "reaction_enthalpy_kcal_per_mol": -28.8, "delta_g_kcal_per_mol": -28.1, "log10_k": 20.6}
{"reaction": "CC1CNCSC1F + OO = CC1CNCS(=O)C1F + O", "reaction_enthalpy_kcal_per_mol": -49.4, "delta_g_kcal_per_mol": -48.0, "log10_k": 35.2}
{"reaction": "CC1CNCSC1F + ClCl = FC1SCNCC1CCl + Cl", "reaction_enthalpy_kcal_per_mol": -27.9, "delta_g_kcal_per_mol": -27.4, "log10_k": 20.1}
{"reaction": "CC1CSC(C#N)C1 + C = C#N + CC1CSC(C)C1", "reaction_enthalpy_kcal_per_mol": 6.8, "delta_g_kcal_per_mol": 6.4, "log10_k": -4.7}
{"reaction": "CC1CSC(C#N)C1 + O = CC1CSC(C(N)=O)C1", "reaction_enthalpy_kcal_per_mol": -20.8, "delta_g_kcal_per_mol": -9.3, "log10_k": 6.8}
{"reaction": "CC1CSC(CN)C1 + ClCl = CC1CSC(Cl)(CN)C1 + Cl", "reaction_enthalpy_kcal_per_mol": -32.2, "delta_g_kcal_per_mol": -31.4, "log10_k": 23.0}
{"reaction": "CC1CSC(CN)C1 + OO = CC1CC(CN)S(=O)C1 + O", "reaction_enthalpy_kcal_per_mol": -52.2, "delta_g_kcal_per_mol": -50.3, "log10_k": 36.8}
{"reaction": "CC1CSC1S(N)(=O)=O + ClCl = CC1CSC1(Cl)S(N)(=O)=O + Cl", "reaction_enthalpy_kcal_per_mol": -27.3, "delta_g_kcal_per_mol": -26.0, "log10_k": 19.1}
{"reaction": "CC1CSC1S(N)(=O)=O + ClCl = CC1(Cl)CSC1S(N)(=O)=O + Cl", "reaction_enthalpy_kcal_per_mol": -28.6, "delta_g_kcal_per_mol": -27.2, "log10_k": 20.0}